Relaxed molecules, calculated positions (Å). Atoms in no particular order

C1: at (-3.016, 0.093, -0.917)
C2: at (2.614, -1.225, 0.748)
H3: at (-0.882, -1.962, 2.495)
H4: at (4.098, 1.232, -0.806)
C5: at (-0.923, -0.200, -2.385)
N6: at (4.117, 0.427, -0.203)
H7: at (2.066, 2.066, 0.182)
H8: at (-0.793, 0.323, 3.584)
H9: at (3.373, -1.985, 0.623)
C10: at (0.666, 0.718, 1.080)
N11: at (-1.492, 0.064, 2.900)
N12: at (-2.596, -0.083, 0.464)
H13: at (1.199, -2.573, 1.618)
H14: at (4.610, -0.338, -0.632)
H15: at (-3.364, -0.871, -1.280)
C16: at (0.403, -0.588, 1.499)
C17: at (1.883, 1.050, 0.505)
H18: at (-0.089, 1.483, 1.196)
S19: at (-1.531, 2.240, -1.957)
H20: at (0.483, 2.731, -3.241)
C21: at (2.872, 0.081, 0.327)
C22: at (-1.880, 0.565, -1.776)
H23: at (-3.848, 0.793, -0.942)
H24: at (-2.431, 0.732, 1.035)
C25: at (1.392, -1.550, 1.320)
C26: at (0.089, 0.577, -3.011)
H27: at (-0.944, -1.279, -2.356)
H28: at (0.925, 0.160, -3.552)
C29: at (-0.112, 1.919, -2.858)
H30: at (-2.302, -0.274, 3.402)
C31: at (-1.840, -1.164, 0.789)
C32: at (-0.959, -0.978, 2.025)
O33: at (-1.790, -2.183, 0.124)

Bonds of each atom but hydrogen, with their lengths:
C1: N12 1.454, H15 1.087, C22 1.500, H23 1.088
C2: H9 1.081, C21 1.396, C25 1.388
C5: C22 1.368, C26 1.421, H27 1.080
N6: H4 1.006, H14 1.006, C21 1.397
C10: C16 1.397, C17 1.386, H18 1.081
N11: H8 1.012, H30 1.011, C32 1.461
N12: C1 1.454, H24 1.009, C31 1.359
C16: C10 1.397, C25 1.391, C32 1.511
C17: H7 1.082, C10 1.386, C21 1.396
S19: C22 1.721, C29 1.711
C21: C2 1.396, N6 1.397, C17 1.396
C22: C1 1.500, C5 1.368, S19 1.721
C25: C2 1.388, H13 1.083, C16 1.391
C26: C5 1.421, H28 1.080, C29 1.366
C29: S19 1.711, H20 1.077, C26 1.366
C31: N12 1.359, C32 1.529, O33 1.218
C32: H3 1.093, N11 1.461, C16 1.511, C31 1.529
O33: C31 1.218

Double bond: C31=O33
Aromatic bonds: C2:C21, C2:C25, C5:C22, C5:C26, C10:C16, C10:C17, C16:C25, C17:C21, S19:C22, S19:C29, C26:C29

SMILES: Nc1ccc([C@@H](N)C(=O)NCc2cccs2)cc1

Atoms in the order of the SMILES: N6, C21, C2, C25, C16, C32, N11, C31, O33, N12, C1, C22, C5, C26, C29, S19, C10, C17

---

C1: at (0.270, -0.378, -1.932)
O2: at (1.760, 1.423, -2.081)
H3: at (-0.526, 0.140, -2.465)
C4: at (-1.906, -1.620, 0.754)
O5: at (-2.431, 0.400, 3.180)
H6: at (0.890, -0.910, -2.648)
H7: at (1.950, 3.092, -0.858)
O8: at (0.230, -2.392, -0.633)
C9: at (2.567, 2.453, -1.482)
H10: at (-2.957, -1.358, 0.829)
C11: at (-1.155, -1.246, 2.021)
O12: at (-0.727, 1.152, 1.990)
C13: at (-1.498, 0.163, 2.462)
O14: at (1.191, 0.770, -0.019)
C15: at (-0.287, -1.347, -0.924)
H16: at (2.984, 3.008, -2.314)
H17: at (-0.086, -1.376, 1.858)
H18: at (3.353, 2.006, -0.881)
O19: at (-1.405, -0.862, -0.365)
C20: at (1.110, 0.652, -1.220)
H21: at (-0.062, 0.822, 1.368)
H22: at (-1.472, -1.915, 2.818)
H23: at (-1.795, -2.680, 0.541)

Bonds of each atom but hydrogen, with their lengths:
C1: H3 1.089, H6 1.086, C15 1.505, C20 1.508
O2: C9 1.439, C20 1.326
C4: H10 1.086, C11 1.520, O19 1.441, H23 1.087
O5: C13 1.201
O8: C15 1.202
C9: O2 1.439, H7 1.086, H16 1.084, H18 1.086
C11: C4 1.520, C13 1.516, H17 1.089, H22 1.088
O12: C13 1.340, H21 0.969
C13: O5 1.201, C11 1.516, O12 1.340
O14: C20 1.209
C15: C1 1.505, O8 1.202, O19 1.341
O19: C4 1.441, C15 1.341
C20: C1 1.508, O2 1.326, O14 1.209

Double bonds: O5=C13, O8=C15, O14=C20

SMILES: COC(=O)CC(=O)OCCC(=O)O

Atoms in the order of the SMILES: C9, O2, C20, O14, C1, C15, O8, O19, C4, C11, C13, O5, O12

---

C1: at (-1.341, 3.137, -0.284)
H2: at (3.212, -1.407, 2.510)
C3: at (-0.235, -1.188, -2.148)
C4: at (1.430, -1.017, 1.404)
C5: at (-0.398, 2.451, -0.930)
H6: at (-0.936, -3.143, -1.814)
H7: at (-1.646, 0.028, 0.243)
C8: at (2.267, -0.893, 2.647)
H9: at (-2.387, 2.870, -0.373)
H10: at (1.728, -1.333, 3.486)
O11: at (1.766, -1.709, 0.466)
H12: at (1.028, 0.122, -1.093)
H13: at (-0.236, 1.408, -2.790)
H14: at (-0.456, -0.564, 2.253)
H15: at (0.640, 2.749, -0.823)
C16: at (-0.680, -0.469, 0.117)
N17: at (-0.795, -2.225, -1.425)
C18: at (0.128, -0.248, 1.385)
C19: at (-0.050, -0.010, -1.204)
C20: at (-0.988, -1.944, -0.088)
H21: at (2.438, 0.156, 2.888)
C22: at (-0.662, 1.261, -1.795)
O23: at (-1.368, -2.727, 0.746)
O24: at (0.038, -1.228, -3.322)
H25: at (-1.738, 1.123, -1.917)
H26: at (0.338, 0.815, 1.524)
H27: at (-1.096, 3.988, 0.334)

Bonds of each atom but hydrogen, with their lengths:
C1: C5 1.333, H9 1.083, H27 1.080
C3: N17 1.383, C19 1.521, O24 1.206
C4: C8 1.504, O11 1.213, C18 1.512
C5: C1 1.333, H15 1.085, C22 1.495
C8: H2 1.084, C4 1.504, H10 1.090, H21 1.090
O11: C4 1.213
C16: H7 1.094, C18 1.520, C19 1.534, C20 1.521
N17: C3 1.383, H6 1.007, C20 1.380
C18: C4 1.512, H14 1.093, C16 1.520, H26 1.092
C19: C3 1.521, H12 1.092, C16 1.534, C22 1.529
C20: C16 1.521, N17 1.380, O23 1.205
C22: C5 1.495, H13 1.092, C19 1.529, H25 1.092
O23: C20 1.205
O24: C3 1.206

Double bonds: C1=C5, C3=O24, C4=O11, C20=O23

SMILES: C=CC[C@@H]1C(=O)NC(=O)[C@H]1CC(C)=O

Atoms in the order of the SMILES: C1, C5, C22, C19, C3, O24, N17, C20, O23, C16, C18, C4, C8, O11

---

O1: at (0.376, -2.503, 0.903)
H2: at (0.173, -0.712, 2.031)
N3: at (-0.514, 1.071, 0.140)
C4: at (-1.705, 0.246, 0.182)
H5: at (-2.165, 0.157, 1.155)
O6: at (-1.178, 2.648, -1.404)
H7: at (2.322, -1.933, 1.547)
C8: at (1.605, -1.784, 0.752)
C9: at (-0.366, -0.365, -0.051)
H10: at (2.002, -1.770, -0.256)
C11: at (-0.335, 1.932, -0.930)
C12: at (0.356, -1.083, 1.029)
O13: at (0.948, 1.909, -1.344)
H14: at (-0.153, -0.709, -1.056)
H15: at (-2.379, 0.322, -0.661)
H16: at (1.010, 2.572, -2.040)

Bonds of each atom but hydrogen, with their lengths:
O1: C8 1.432, C12 1.426
N3: C4 1.449, C9 1.456, C11 1.385
C4: N3 1.449, H5 1.080, C9 1.490, H15 1.082
O6: C11 1.203
C8: O1 1.432, H7 1.081, H10 1.083, C12 1.459
C9: N3 1.456, C4 1.490, C12 1.484, H14 1.083
C11: N3 1.385, O6 1.203, O13 1.348
C12: O1 1.426, H2 1.084, C8 1.459, C9 1.484
O13: C11 1.348, H16 0.963

Double bond: O6=C11

SMILES: O=C(O)N1C[C@@H]1[C@@H]1CO1

Atoms in the order of the SMILES: O6, C11, O13, N3, C4, C9, C12, C8, O1